Arch cut from gallium nitride, Ga10N10, computed

Root-mean-square spreads of the atoms along three axes (Å): as cut 4.7 × 1.9 × 0.8, relaxed 7.0 × 2.7 × 0.5

Energy released: 15.4 eV, ±2%

As cut (Å):
N -5.60 1.12 -1.13
N -5.62 1.12 3.37
Ga -4.53 0.05 -0.03
Ga -4.52 -0.05 4.48
Ga -4.50 2.29 2.22
N -3.40 1.13 1.16
N -3.38 1.15 5.61
Ga -2.23 2.25 4.50
N -1.17 1.12 3.38
Ga -0.00 0.04 4.49
N 1.13 1.12 5.66
Ga 2.25 2.28 4.48
N 3.37 1.15 3.38
Ga 4.49 0.01 4.51
N 5.64 1.14 1.12
N 5.62 1.12 5.62
Ga 6.77 -0.01 2.30
Ga 6.76 2.24 -0.04
Ga 6.74 2.24 4.53
N 7.89 1.12 3.38

Relaxed (Å):
N -9.48 0.57 -2.28
N -7.27 0.54 3.54
Ga -8.23 0.58 -1.03
Ga -5.89 0.88 4.53
Ga -7.11 0.59 1.80
N -6.86 0.61 0.09
N -4.78 1.09 5.87
Ga -3.25 1.86 5.63
N -1.75 2.76 5.61
Ga -0.25 1.95 5.89
N 1.30 1.30 6.34
Ga 2.63 1.28 5.23
N 3.98 1.17 4.14
Ga 5.60 1.02 4.73
N 10.46 0.65 -0.14
N 7.25 0.82 5.26
Ga 10.17 0.89 1.59
Ga 10.56 2.09 -1.23
Ga 8.55 0.93 4.11
N 10.10 1.02 3.31

* * *

House cut from magnesium oxide, Mg28O28, heated, 1.5 ps at each temperature

| temperature (K) | bonds left from before heating | pieces | outcome |
| --- | --- | --- | --- |
| 300 | 100% | 1 | bends but holds |
| 700 | 100% | 1 | bends but holds |
| 1100 | 100% | 1 | bends but holds |
| 1600 | 100% | 1 | bends but holds |
| 2200 | 97% | 1 | bends but holds |

Relaxed (Å):
O (-3.80, -4.08, 1.98); Mg (-4.47, -4.11, 3.82); O (-5.13, -4.12, 5.66); Mg (-3.85, -2.13, 1.95); O (-4.59, -2.08, 3.80); Mg (-5.20, -2.17, 5.70); O (-3.92, -0.10, 1.86); Mg (-4.61, -0.13, 3.81); O (-5.32, -0.13, 5.76); Mg (-3.86, 1.80, 2.09); O (-4.66, 1.95, 3.82); Mg (-5.12, 1.77, 5.66); Mg (-1.97, -4.07, 2.62); O (-2.51, -4.15, 4.52); Mg (-3.31, -4.12, 6.35); O (-1.51, -4.13, 7.16); O (-1.93, -2.05, 2.53); Mg (-2.60, -2.08, 4.52); O (-3.36, -2.09, 6.47); Mg (-1.54, -2.06, 7.19); Mg (-1.99, -0.06, 2.58); O (-2.64, -0.05, 4.53); Mg (-3.39, -0.10, 6.45); O (-1.60, -0.07, 7.21); O (-2.04, 2.03, 2.59); Mg (-2.62, 2.00, 4.54); O (-3.39, 2.01, 6.43); Mg (-1.55, 1.95, 7.13); O (-0.04, -4.13, 3.16); Mg (-0.59, -4.12, 5.17); O (1.23, -4.12, 6.27); Mg (0.21, -3.94, 7.88); Mg (-0.08, -2.02, 3.17); O (-0.58, -2.07, 5.21); Mg (1.19, -1.97, 6.30); O (0.27, -2.03, 8.12); O (-0.12, -0.01, 3.21); Mg (-0.63, -0.01, 5.21); O (1.12, -0.01, 6.27); Mg (0.18, 0.01, 8.04); Mg (-0.15, 2.02, 3.20); O (-0.67, 2.08, 5.20); Mg (1.11, 2.04, 6.35); O (0.14, 1.96, 8.03); Mg (1.76, -3.88, 2.60); O (3.34, -3.93, 3.60); Mg (2.92, -3.86, 5.42); O (1.74, -1.95, 2.38); Mg (3.33, -1.92, 3.60); O (3.04, -1.94, 5.60); Mg (1.70, 0.05, 2.48); O (3.37, 0.04, 3.59); Mg (2.95, 0.06, 5.54); O (1.62, 2.03, 2.49); Mg (3.05, 1.99, 3.71); O (2.87, 2.04, 5.57)

* * *

Letter cut from silicon carbide, C7H26Si8, heated, 1.5 ps at each temperature

temperature (K)  bonds left from before heating  pieces  outcome
300              100%                            1       holds its shape
700              100%                            1       holds its shape
1100             100%                            1       holds its shape
1600             100%                            1       holds its shape
2200             100%                            1       holds its shape

* * *

Octopus cut from diamond, C24H30, heated, 1.5 ps at each temperature

| temperature (K) | bonds left from before heating | pieces | outcome |
| --- | --- | --- | --- |
| 300 | 100% | 1 | holds its shape |
| 700 | 100% | 1 | holds its shape |
| 1100 | 100% | 1 | holds its shape |
| 1600 | 100% | 1 | holds its shape |
| 2200 | 100% | 1 | holds its shape |